# Reaction thermochemistry, computed (gas phase, 298.15 K, ±4 kJ/mol)

| reaction | type | ΔH (kJ/mol) |
| --- | --- | --- |
| CS(=O)(=O)C1C(=O)NC(=O)C1c1ccccc1 + nitric acid, O[N+](=O)[O-] -> CS(=O)(=O)C1C(=O)NC(=O)C1c1ccccc1[N+](=O)[O-] + water, O | nitration of the aromatic ring with nitric acid | -124 |
| CS(=O)(=O)C1C(=O)NC(=O)C1c1ccccc1 + nitric acid, O[N+](=O)[O-] -> CS(=O)(=O)C1C(=O)NC(=O)C1c1cccc([N+](=O)[O-])c1 + water, O | nitration of the aromatic ring with nitric acid | -124 |
| CS(=O)(=O)C1C(=O)NC(=O)C1c1ccccc1 + chlorine, ClCl -> CS(=O)(=O)C1(Cl)C(=O)NC(=O)C1c1ccccc1 + hydrogen chloride, Cl | chlorination of a saturated carbon | -97 |
| CS(=O)(=O)C1C(=O)NC(=O)C1c1ccccc1 + chlorine, ClCl -> CS(=O)(=O)C1C(=O)NC(=O)C1c1ccccc1Cl + hydrogen chloride, Cl | chlorination of the aromatic ring | -127 |